Reaction thermochemistry, computed (isolated molecules, 298.15 K, machine-learned potential, ±0.7 kcal/mol)

reaction	ΔH (kcal/mol)	Gibbs energy of reaction (kcal/mol)
C#Cc1ncc(C(C)Br)cn1 = C#Cc1ncc(C=C)cn1 + Br	15.6	4.7
C#Cc1ncc(C(C)Cl)cn1 = C#Cc1ncc(C=C)cn1 + Cl	13.4	2.7
C#Cc1ncc(CCO)cn1 = C#Cc1ncc(C=C)cn1 + O	7.3	-3.8
C#Cc1ncc(CCBr)cn1 = C#Cc1ncc(C=C)cn1 + Br	14.8	3.8
C#Cc1ncc(C)cn1 + CC = C#Cc1ncc(CC)cn1 + C	-2.6	-1.4
C#Cc1ncc(C(C)Cl)cn1 + Cl = C#Cc1ncc(CC)cn1 + ClCl	28.7	27.9
C#Cc1ncc(CCCl)cn1 + Cl = C#Cc1ncc(CC)cn1 + ClCl	27.9	27.1
C#Cc1ncc(CC)c([N+](=O)[O-])n1 + O = C#Cc1ncc(CC)cn1 + O[N+](=O)[O-]	25.6	24.0
C#Cc1ncc(N)c(Cl)n1 + Cl = C#Cc1ncc(N)cn1 + ClCl	32.1	31.4
C#C + Cc1ncc(N)cn1 = C#Cc1ncc(N)cn1 + C	-2.9	-2.2
C#Cc1ncc(N)c([N+](=O)[O-])n1 + O = C#Cc1ncc(N)cn1 + O[N+](=O)[O-]	28.7	27.2
C=Cc1ncc(N)cn1 = C#Cc1ncc(N)cn1 + [H][H]	45.9	37.0
C#Cc1ncc(O)cn1 + CC(=O)O = C#Cc1ncc(OC(C)=O)cn1 + O	2.4	3.7
C#Cc1ncc(OC=O)cn1 + CC = C#Cc1ncc(OC(C)=O)cn1 + C	-10.8	-10.5
C#Cc1ncc(OC(=O)CCl)cn1 + Cl = C#Cc1ncc(OC(C)=O)cn1 + ClCl	21.9	21.0
C=Cc1ncc(OC(C)=O)cn1 = C#Cc1ncc(OC(C)=O)cn1 + [H][H]	46.6	37.7
C#Cc1ncc(S(C)(=O)=O)c(Cl)n1 + Cl = C#Cc1ncc(S(C)(=O)=O)cn1 + ClCl	27.7	26.7
C=Cc1ncc(S(C)(=O)=O)cn1 = C#Cc1ncc(S(C)(=O)=O)cn1 + [H][H]	47.5	38.4
C#Cc1ncc(S(C)(=O)=O)c([N+](=O)[O-])n1 + O = C#Cc1ncc(S(C)(=O)=O)cn1 + O[N+](=O)[O-]	21.6	19.9
C#C + Cc1ncc(S(C)(=O)=O)cn1 = C#Cc1ncc(S(C)(=O)=O)cn1 + C	-0.8	-0.2
C#Cc1ncc(SCCl)cn1 + Cl = C#Cc1ncc(SC)cn1 + ClCl	26.0	25.5
C#Cc1ncc(SC)c(Cl)n1 + Cl = C#Cc1ncc(SC)cn1 + ClCl	29.4	28.9
C#C + CSc1cnc(C)nc1 = C#Cc1ncc(SC)cn1 + C	-2.2	-1.6
C#Cc1ncc(SC)c([N+](=O)[O-])n1 + O = C#Cc1ncc(SC)cn1 + O[N+](=O)[O-]	23.6	22.6